## Calculated isomers (isolated molecules, 298.15 K, from a machine-learned potential, ±1 kJ/mol)

### C10H11FN2

isomer: relative enthalpy (kJ/mol)
C=C[C@H](N/C=C/F)c1ccncc1: 9
C=C[C@H](N/C=C\F)c1ccncc1: 0

### C5H11NO3S

CS(=O)(=O)[C@H]1CNCCO1: 148
C[S@](=O)CN(C=O)CCO: 119
CN(C)C(=O)CS(C)(=O)=O: 65
O=C(NCS)C(CO)CO: 32
CS(=O)(=O)CCCC(N)=O: 0

### C11H15NO3

C#C[C@H]1CC[C@H](C(=O)OC)C[C@H]1C(N)=O: 3
C#C[C@H]1CC[C@@H](C(=O)OC)C[C@@H]1C(N)=O: 1
C#C[C@H]1CC[C@H](C(=O)OC)C[C@@H]1C(N)=O: 0